## Calculated conformers (isolated molecules, atoms numbered as in the SMILES, hydrogens last, ±0.4 kJ/mol)

### CC(=O)N[C@@H]1CC[C@H](C(C)(C)C)C1=O

conformer: shape | relative energy (kJ/mol)
1: C1-C2-N4-C5 -173°; C2-N4-C5-C6 -76°; C7-C8-C9-C10 178° | 0.0
2: C1-C2-N4-C5 -171°; C2-N4-C5-C6 -80°; C7-C8-C9-C10 59° | 0.7
3: C1-C2-N4-C5 172°; C2-N4-C5-C6 68°; C7-C8-C9-C10 -70° | 3.7
4: C1-C2-N4-C5 -174°; C2-N4-C5-C6 -74°; C7-C8-C9-C10 175° | 5.2
5: C1-C2-N4-C5 -170°; C2-N4-C5-C6 -76°; C7-C8-C9-C10 -64° | 5.4

### CC(=O)CN(C[C@@H](C)[C@@H](C)Oc1cn[nH]c1)[C@@H](F)C(F)(F)F

1: C1-C2-C4-N5 60°; C2-C4-N5-C6 62°; C4-N5-C6-C7 54°; N5-C6-C7-C8 63°; C6-C7-C9-C10 175° | 0.0
2: C1-C2-C4-N5 53°; C2-C4-N5-C6 65°; C4-N5-C6-C7 55°; N5-C6-C7-C8 60°; C6-C7-C9-C10 175° | 0.8
3: C1-C2-C4-N5 167°; C2-C4-N5-C6 100°; C4-N5-C6-C7 -86°; N5-C6-C7-C8 99°; C6-C7-C9-C10 -68° | 4.1
4: C1-C2-C4-N5 -46°; C2-C4-N5-C6 -68°; C4-N5-C6-C7 -65°; N5-C6-C7-C8 125°; C6-C7-C9-C10 175° | 6.2
5: C1-C2-C4-N5 49°; C2-C4-N5-C6 86°; C4-N5-C6-C7 -78°; N5-C6-C7-C8 172°; C6-C7-C9-C10 173° | 8.9